**Bonds broken and formed (computed, gas phase, 298.15 K, bond dissociation enthalpies in kcal/mol, from a machine-learned potential, ±0.5 kcal/mol)**

NC(=O)CC(=S)Cl + chloromethane (CCl) -> acetamide (CC(N)=O) + S=C(Cl)CCl: ΔH -0.2 kcal/mol
  broken: C-C in NC(=O)CC(=S)Cl 68.5, C-Cl in chloromethane (CCl) 83.6
  formed: C-C in acetamide (CC(N)=O) 87.7, C-Cl in S=C(Cl)CCl 64.6